## Enthalpies of isomers, calculated (isolated molecules, 298.15 K)

### C8H14FN (±1.9 kJ/mol)

| isomer | relative enthalpy (kJ/mol) |
| --- | --- |
| F[C@]12CCCC[C@H]1CCN2 | 0 |
| F[C@H]1NCC[C@@H]2CCC[C@@H]21 | 24 |

### C6H13NO2 (±0.8 kJ/mol)

| isomer | relative enthalpy (kJ/mol) |
| --- | --- |
| NC[C@H]1C[C@@H](CO)CO1 | 0 |
| NC[C@H]1C[C@H](CO)CO1 | 8 |

### C7H14O2Si (±0.8 kJ/mol)

| isomer | relative enthalpy (kJ/mol) |
| --- | --- |
| COC(=O)/C=C/[Si](C)(C)C | 0 |
| COC(=O)/C=C\[Si](C)(C)C | 3 |

### C8H6N4O (±1 kJ/mol)

| isomer | relative enthalpy (kJ/mol) |
| --- | --- |
| O/N=C/c1ccc2cnnnc2c1 | 0 |
| O/N=C\c1ccc2cnnnc2c1 | 13 |